Proton affinities of CC(=O)Nc1cc(CN)n[nH]1 (computed, gas phase, 298.15 K, machine-learned potential, ±0.5 kcal/mol)

ion formed	atom	proton affinity (kcal/mol)
CC(=O)Nc1cc(CN)[nH+][nH]1	N	232.5
CC(=O)Nc1cc(C[NH3+])n[nH]1	N	229.5
CC(=[OH+])Nc1cc(CN)n[nH]1	O	206.3